## Acidities (calculated, isolated molecules, 298.15 K, ±2 kJ/mol)

### NCC1CCC1C(=O)O

{"ion_formed": "NCC1CCC1C(=O)[O-]", "atom": "O", "deprotonation_enthalpy_kj_per_mol": 1430.1}
{"ion_formed": "NCC1CC[C-]1C(=O)O", "atom": "C", "deprotonation_enthalpy_kj_per_mol": 1537.4}

### COc1c[nH]c(N(C)C)n1

{"ion_formed": "COc1c[n-]c(N(C)C)n1", "atom": "N", "deprotonation_enthalpy_kj_per_mol": 1455.8}

### COc1cccc(Oc2cc3c(cc2C)CCNCCC3)c1

{"ion_formed": "COc1cccc(Oc2cc3c(cc2C)CC[N-]CCC3)c1", "atom": "N", "deprotonation_enthalpy_kj_per_mol": 1603.7}

### CC(=O)Nc1cccc2cc(N)[nH]c12

{"ion_formed": "CC(=O)Nc1cccc2cc(N)[n-]c12", "atom": "N", "deprotonation_enthalpy_kj_per_mol": 1423.5}
{"ion_formed": "CC(=O)[N-]c1cccc2cc(N)[nH]c12", "atom": "N", "deprotonation_enthalpy_kj_per_mol": 1437.9}
{"ion_formed": "CC(=O)Nc1cccc2cc([NH-])[nH]c12", "atom": "N", "deprotonation_enthalpy_kj_per_mol": 1470.0}
{"ion_formed": "[CH2-]C(=O)Nc1cccc2cc(N)[nH]c12", "atom": "C", "deprotonation_enthalpy_kj_per_mol": 1504.4}

### C[Si](C)(C)CC(=O)Cc1ccc(Cl)cc1

{"ion_formed": "C[Si](C)(C)CC(=O)[CH-]c1ccc(Cl)cc1", "atom": "C", "deprotonation_enthalpy_kj_per_mol": 1437.1}
{"ion_formed": "C[Si](C)(C)[CH-]C(=O)Cc1ccc(Cl)cc1", "atom": "C", "deprotonation_enthalpy_kj_per_mol": 1464.1}

### CC(=O)Oc1ccoc1

{"ion_formed": "[CH2-]C(=O)Oc1ccoc1", "atom": "C", "deprotonation_enthalpy_kj_per_mol": 1519.6}